## Computed reaction energies (gas phase, 298.15 K, machine-learned potential, ±0.6 kcal/mol)

reaction,type,ΔH (kcal/mol)
O=Cc1cc(Cl)cc(Cl)n1 + Cl = O=Cc1cc(Cl)ccn1 + ClCl,reverse of the chlorination of the aromatic ring,29.5
O=C(O)c1cc(Cl)ccn1 + O = O=Cc1cc(Cl)ccn1 + OO,reverse of the oxidation of the C(=O)-H group with hydrogen peroxide,87.7
N#CC(O)c1cc(Cl)ccn1 = O=Cc1cc(Cl)ccn1 + C#N,reverse of the addition of hydrogen cyanide to the carbonyl group,12.0
O=Cc1nccc(Cl)c1Cl + Cl = O=Cc1cc(Cl)ccn1 + ClCl,reverse of the chlorination of the aromatic ring,22.1
CN=Cc1cc(Cl)ccn1 + O = O=Cc1cc(Cl)ccn1 + CN,reverse of the imine formation with methylamine,6.8
ON=Cc1cc(Cl)ccn1 + O = O=Cc1cc(Cl)ccn1 + NO,reverse of the oxime formation,13.8
O=Cc1cc(Cl)cc([N+](=O)[O-])n1 + O = O=Cc1cc(Cl)ccn1 + O[N+](=O)[O-],reverse of the nitration of the aromatic ring with nitric acid,26.0
O=Cc1nccc(F)c1Cl + Cl = O=Cc1cc(F)ccn1 + ClCl,reverse of the chlorination of the aromatic ring,21.5
OCc1cc(F)ccn1 = O=Cc1cc(F)ccn1 + [H][H],reverse of the hydrogenation of the C=O bond,17.9
COC(O)c1cc(F)ccn1 = O=Cc1cc(F)ccn1 + CO,reverse of the addition of methanol to the carbonyl group,11.4
O=Cc1nccc(F)c1[N+](=O)[O-] + O = O=Cc1cc(F)ccn1 + O[N+](=O)[O-],reverse of the nitration of the aromatic ring with nitric acid,16.3
O=Cc1cc(F)cc([N+](=O)[O-])n1 + O = O=Cc1cc(F)ccn1 + O[N+](=O)[O-],reverse of the nitration of the aromatic ring with nitric acid,26.0
CN=Cc1cc(F)ccn1 + O = O=Cc1cc(F)ccn1 + CN,reverse of the imine formation with methylamine,6.8
O=C(O)c1cc(F)ccn1 + O = O=Cc1cc(F)ccn1 + OO,reverse of the oxidation of the C(=O)-H group with hydrogen peroxide,87.8
O=C(O)c1cc(S)ccn1 + O = O=Cc1cc(S)ccn1 + OO,reverse of the oxidation of the C(=O)-H group with hydrogen peroxide,88.1
O=Cc1cc(S)c(Cl)cn1 + Cl = O=Cc1cc(S)ccn1 + ClCl,reverse of the chlorination of the aromatic ring,28.3
COC(O)c1cc(S)ccn1 = O=Cc1cc(S)ccn1 + CO,reverse of the addition of methanol to the carbonyl group,11.1
CN=Cc1cc(S)ccn1 + O = O=Cc1cc(S)ccn1 + CN,reverse of the imine formation with methylamine,6.5
OCc1cc(S)ccn1 = O=Cc1cc(S)ccn1 + [H][H],reverse of the hydrogenation of the C=O bond,17.5
N#CC(O)c1cc(S)ccn1 = O=Cc1cc(S)ccn1 + C#N,reverse of the addition of hydrogen cyanide to the carbonyl group,12.2
O=Cc1cc(S)cc([N+](=O)[O-])n1 + O = O=Cc1cc(S)ccn1 + O[N+](=O)[O-],reverse of the nitration of the aromatic ring with nitric acid,26.9